**Geometry and vibrations (computed, isolated molecules, Å, at the energy minimum)**

CS(=O)(=O)[C@H]1CCN[C@H]1/N=C/c1nccnn1, C9H13N5O2S:

30
C9H13N5O2S
C -1.845 -0.604 -1.131
S -2.283 0.775 -0.117
O -1.627 1.943 -0.637
O -3.711 0.764 0.023
C -1.631 0.483 1.520
C -2.005 -0.880 2.139
C -0.660 -1.464 2.567
N 0.132 -0.259 2.825
C -0.104 0.626 1.703
N 0.611 0.176 0.515
C 1.323 1.047 -0.070
C 2.062 0.721 -1.306
N 1.761 -0.408 -1.969
C 2.470 -0.599 -3.065
C 3.445 0.320 -3.460
N 3.688 1.419 -2.762
N 2.972 1.629 -1.659
H -2.324 -1.500 -0.750
H -2.258 -0.352 -2.106
H -0.765 -0.709 -1.174
H -2.117 1.296 2.061
H -2.647 -0.717 3.000
H -2.541 -1.526 1.448
H -0.733 -2.067 3.470
H -0.238 -2.076 1.764
H 1.118 -0.455 2.933
H 0.168 1.653 1.958
H 1.434 2.075 0.279
H 2.267 -1.489 -3.646
H 4.038 0.179 -4.352

Vibrational wavenumbers, cm⁻¹: 21, 30, 48, 80, 89, 104, 174, 180, 197, 230, 245, 266, 285, 338, 342, 367, 395, 424, 473, 502, 534, 558, 630, 644, 667, 711, 773, 789, 817, 856, 878, 884, 902, 951, 959, 982, 986, 989, 1007, 1015, 1032, 1055, 1076, 1086, 1109, 1126, 1151, 1160, 1175, 1208, 1231, 1265, 1299, 1304, 1314, 1335, 1345, 1355, 1363, 1382, 1384, 1416, 1450, 1454, 1459, 1475, 1504, 1526, 1574, 1593, 1703, 3017, 3035, 3059, 3081, 3083, 3093, 3111, 3141, 3163, 3180, 3182, 3209, 3540
Zero-point energy: 617 kJ/mol
Entropy at 298.15 K (vibrations below 60 cm^-1 counted as 60): 526.7 J/(mol K)
Rotational constants (GHz): 0.785, 0.266, 0.233

O=C(Cc1ccccc1)OP(=O)(O)O, C8H9O5P:

23
C8H9O5P
O -2.428 -1.169 -0.370
C -1.826 -0.276 0.173
C -1.458 1.035 -0.459
C 0.024 1.042 -0.760
C 0.931 1.564 0.159
C 2.296 1.530 -0.105
C 2.763 0.968 -1.288
C 1.861 0.440 -2.206
C 0.497 0.476 -1.942
O -1.367 -0.355 1.448
P -1.239 -1.765 2.258
O -0.930 -1.524 3.647
O -0.146 -2.541 1.423
O -2.557 -2.528 1.941
H -1.705 1.836 0.235
H -2.045 1.142 -1.367
H 0.568 1.996 1.082
H 2.991 1.944 0.611
H 3.823 0.944 -1.496
H 2.219 0.002 -3.127
H -0.204 0.063 -2.655
H 0.733 -2.420 1.792
H -2.801 -2.405 1.005

Vibrational wavenumbers, cm⁻¹: 20, 26, 29, 84, 100, 179, 209, 226, 297, 338, 347, 377, 410, 426, 459, 478, 491, 530, 606, 628, 643, 707, 733, 773, 785, 858, 860, 903, 929, 957, 967, 975, 990, 1009, 1020, 1050, 1063, 1102, 1135, 1156, 1176, 1202, 1221, 1286, 1325, 1336, 1366, 1392, 1480, 1490, 1533, 1635, 1652, 1780, 3082, 3150, 3177, 3181, 3191, 3201, 3211, 3607, 3846
Zero-point energy: 445 kJ/mol
Entropy at 298.15 K (vibrations below 60 cm^-1 counted as 60): 478.8 J/(mol K)
Rotational constants (GHz): 1.190, 0.382, 0.344

C=CCC(=O)O, C4H6O2:

12
C4H6O2
C 1.382 1.022 -1.327
C 0.673 -0.026 -0.915
C -0.590 0.098 -0.126
C -0.593 -0.763 1.109
O 0.184 -1.645 1.359
O -1.618 -0.442 1.926
H 2.285 0.895 -1.905
H 1.077 2.033 -1.094
H 1.001 -1.031 -1.146
H -1.453 -0.220 -0.718
H -0.781 1.130 0.165
H -1.568 -1.051 2.673

Vibrational wavenumbers, cm⁻¹: 45, 86, 217, 393, 454, 518, 578, 663, 673, 884, 938, 948, 979, 1019, 1133, 1172, 1247, 1301, 1325, 1404, 1454, 1473, 1701, 1821, 3038, 3105, 3147, 3184, 3242, 3770
Zero-point energy: 251 kJ/mol
Entropy at 298.15 K (vibrations below 60 cm^-1 counted as 60): 336.9 J/(mol K)
Rotational constants (GHz): 8.977, 2.084, 1.794

CC(C)CC(=O)SCCCO, C8H16O2S:

27
C8H16O2S
C -0.268 -2.775 2.289
C -0.188 -1.508 1.447
C -0.946 -0.367 2.114
C -0.727 -1.806 0.038
C -0.579 -0.622 -0.881
O -1.432 0.229 -1.013
S 0.983 -0.579 -1.710
C 0.856 0.976 -2.623
C 1.473 2.170 -1.907
C 0.757 2.559 -0.624
O -0.578 2.962 -0.849
H -1.306 -3.099 2.391
H 0.298 -3.590 1.837
H 0.127 -2.599 3.288
H 0.863 -1.223 1.347
H -2.004 -0.618 2.208
H -0.551 -0.187 3.113
H -0.876 0.561 1.549
H -0.195 -2.661 -0.381
H -1.791 -2.043 0.094
H -0.203 1.135 -2.823
H 1.358 0.791 -3.571
H 1.439 3.022 -2.590
H 2.523 1.965 -1.685
H 0.801 1.734 0.096
H 1.268 3.410 -0.175
H -1.100 2.163 -0.978

Vibrational wavenumbers, cm⁻¹: 30, 47, 60, 90, 142, 164, 190, 219, 231, 248, 278, 300, 348, 384, 397, 430, 502, 511, 554, 624, 683, 713, 775, 838, 879, 914, 936, 938, 961, 981, 1036, 1055, 1084, 1114, 1147, 1178, 1189, 1199, 1201, 1256, 1298, 1306, 1323, 1371, 1376, 1389, 1409, 1410, 1429, 1441, 1464, 1474, 1478, 1493, 1500, 1510, 1513, 1515, 1720, 3008, 3028, 3030, 3035, 3035, 3047, 3070, 3086, 3094, 3103, 3106, 3111, 3116, 3122, 3128, 3762
Zero-point energy: 617 kJ/mol
Entropy at 298.15 K (vibrations below 60 cm^-1 counted as 60): 478.7 J/(mol K)
Rotational constants (GHz): 1.442, 0.573, 0.489

COC(=O)c1ncn([P@](C)CC(C)(C)C)n1, C10H18N3O2P:

34
C10H18N3O2P
C 3.981 -4.131 0.454
O 3.403 -2.903 0.907
C 2.114 -2.762 0.593
O 1.463 -3.576 -0.009
C 1.579 -1.465 1.080
N 2.315 -0.519 1.729
C 1.425 0.423 1.940
N 0.213 0.073 1.451
P -1.258 1.032 1.470
C -2.350 -0.195 2.268
C -1.803 0.788 -0.266
C -1.216 1.733 -1.325
C 0.310 1.657 -1.339
C -1.749 1.290 -2.686
C -1.654 3.171 -1.057
N 0.307 -1.156 0.889
H 3.459 -4.978 0.892
H 5.013 -4.103 0.783
H 3.922 -4.199 -0.629
H 1.596 1.366 2.432
H -2.324 -1.146 1.739
H -3.366 0.199 2.269
H -2.038 -0.342 3.300
H -1.606 -0.255 -0.529
H -2.890 0.917 -0.236
H 0.738 2.052 -0.416
H 0.706 2.251 -2.164
H 0.653 0.629 -1.461
H -2.839 1.324 -2.709
H -1.436 0.269 -2.911
H -1.373 1.943 -3.475
H -1.302 3.521 -0.086
H -1.252 3.837 -1.821
H -2.742 3.256 -1.075

Vibrational wavenumbers, cm⁻¹: 24, 27, 37, 60, 95, 108, 136, 153, 162, 180, 203, 218, 233, 244, 275, 288, 304, 318, 328, 346, 353, 366, 399, 411, 472, 495, 536, 668, 679, 714, 721, 776, 816, 826, 831, 890, 900, 918, 945, 952, 959, 964, 981, 1033, 1041, 1051, 1052, 1145, 1152, 1186, 1205, 1213, 1235, 1271, 1286, 1305, 1315, 1326, 1362, 1369, 1402, 1404, 1427, 1447, 1463, 1465, 1477, 1487, 1491, 1492, 1497, 1497, 1508, 1512, 1514, 1523, 1536, 1798, 3012, 3023, 3023, 3028, 3038, 3065, 3075, 3098, 3100, 3103, 3104, 3106, 3109, 3131, 3139, 3146, 3183, 3261
Zero-point energy: 739 kJ/mol
Entropy at 298.15 K (vibrations below 60 cm^-1 counted as 60): 571.7 J/(mol K)
Rotational constants (GHz): 0.820, 0.253, 0.230

COc1ccc(COC(=O)/C=C\[SiH3])cc1, C11H14O3Si:

29
C11H14O3Si
C -3.001 -2.480 2.907
O -1.625 -2.321 3.198
C -0.970 -1.325 2.547
C -1.565 -0.459 1.635
C -0.794 0.529 1.024
C 0.557 0.668 1.314
C 1.388 1.719 0.648
O 2.127 1.182 -0.478
C 1.461 1.132 -1.635
O 0.326 1.530 -1.790
C 2.273 0.542 -2.718
C 1.760 0.441 -3.951
Si 0.041 0.993 -4.468
C 1.137 -0.210 2.235
C 0.388 -1.197 2.847
H -3.157 -2.701 1.851
H -3.338 -3.318 3.507
H -3.566 -1.586 3.179
H -2.612 -0.539 1.390
H -1.251 1.191 0.302
H 2.163 2.089 1.314
H 0.775 2.546 0.297
H 3.270 0.213 -2.461
H 2.400 0.002 -4.710
H -0.034 0.686 -5.915
H -0.153 2.443 -4.310
H -1.016 0.223 -3.794
H 2.189 -0.114 2.474
H 0.828 -1.878 3.562

Vibrational wavenumbers, cm⁻¹: 19, 32, 48, 72, 88, 111, 139, 207, 218, 264, 274, 275, 313, 321, 378, 399, 424, 456, 511, 529, 571, 600, 646, 653, 679, 719, 728, 775, 780, 828, 839, 842, 864, 921, 928, 961, 968, 979, 992, 993, 1015, 1022, 1033, 1082, 1132, 1167, 1183, 1197, 1213, 1243, 1254, 1284, 1303, 1338, 1362, 1385, 1419, 1458, 1480, 1497, 1507, 1518, 1558, 1631, 1640, 1664, 1751, 2224, 2270, 2277, 3024, 3090, 3093, 3146, 3150, 3159, 3176, 3191, 3195, 3207, 3222
Zero-point energy: 593 kJ/mol
Entropy at 298.15 K (vibrations below 60 cm^-1 counted as 60): 519.9 J/(mol K)
Rotational constants (GHz): 0.990, 0.237, 0.209